**Bond dissociation enthalpy by substituent (computed, gas phase, 298.15 K, ±0.5 kcal/mol)**

| substituent | molecule | product | bond dissociation enthalpy (kcal/mol) |
| --- | --- | --- | --- |
| bromo | CC(C)c1cc2ccc(Br)cc2o1 | CC(C)c1cc2[c]cc(Br)cc2o1 + [H] | 113.4 |
| methylsulfonyl | CC(C)c1cc2ccc(S(C)(=O)=O)cc2o1 | CC(C)c1cc2[c]cc(S(C)(=O)=O)cc2o1 + [H] | 113.8 |
| cyano | CC(C)c1cc2ccc(C#N)cc2o1 | CC(C)c1cc2[c]cc(C#N)cc2o1 + [H] | 114.0 |
| carbamoyl | CC(C)c1cc2ccc(C(N)=O)cc2o1 | CC(C)c1cc2[c]cc(C(N)=O)cc2o1 + [H] | 113.5 |
| hydroxymethyl | CC(C)c1cc2ccc(CO)cc2o1 | CC(C)c1cc2[c]cc(CO)cc2o1 + [H] | 113.2 |
| isopropyl | CC(C)c1ccc2cc(C(C)C)oc2c1 | CC(C)c1c[c]c2cc(C(C)C)oc2c1 + [H] | 113.0 |
| ethynyl | C#Cc1ccc2cc(C(C)C)oc2c1 | C#Cc1c[c]c2cc(C(C)C)oc2c1 + [H] | 113.5 |
| acetoxy | CC(=O)Oc1ccc2cc(C(C)C)oc2c1 | CC(=O)Oc1c[c]c2cc(C(C)C)oc2c1 + [H] | 113.6 |
| hydroxy | CC(C)c1cc2ccc(O)cc2o1 | CC(C)c1cc2[c]cc(O)cc2o1 + [H] | 113.4 |
| chloro | CC(C)c1cc2ccc(Cl)cc2o1 | CC(C)c1cc2[c]cc(Cl)cc2o1 + [H] | 113.5 |
| trifluoromethyl | CC(C)c1cc2ccc(C(F)(F)F)cc2o1 | CC(C)c1cc2[c]cc(C(F)(F)F)cc2o1 + [H] | 113.8 |
| vinyl | C=Cc1ccc2cc(C(C)C)oc2c1 | C=Cc1c[c]c2cc(C(C)C)oc2c1 + [H] | 113.2 |

| substituent | molecule | product | bond dissociation enthalpy (kcal/mol) |
| --- | --- | --- | --- |
| nitro | O=C(C[N+](=O)[O-])C(O)CCO | O=C([CH]CCO)C[N+](=O)[O-] + [OH] | 89.1 |
| formyl | O=CCC(=O)C(O)CCO | O=CCC(=O)[CH]CCO + [OH] | 89.1 |
| chloromethyl | O=C(CCCl)C(O)CCO | O=C([CH]CCO)CCCl + [OH] | 88.6 |
| methoxymethyl | COCCC(=O)C(O)CCO | COCCC(=O)[CH]CCO + [OH] | 89.0 |
| H | CC(=O)C(O)CCO | CC(=O)[CH]CCO + [OH] | 89.4 |
| 4-aminophenyl | Nc1ccc(CC(=O)C(O)CCO)cc1 | Nc1ccc(CC(=O)[CH]CCO)cc1 + [OH] | 89.5 |

| substituent | molecule | product | bond dissociation enthalpy (kcal/mol) |
| --- | --- | --- | --- |
| carboxymethyl | O=C(O)CCOC(=O)OC[SiH3] | O=C(O)CCOC(=O)O[CH][SiH3] + [H] | 93.8 |
| ethynyl | C#CCOC(=O)OC[SiH3] | C#CCOC(=O)O[CH][SiH3] + [H] | 93.9 |
| propynyl | CC#CCOC(=O)OC[SiH3] | CC#CCOC(=O)O[CH][SiH3] + [H] | 93.7 |
| H | COC(=O)OC[SiH3] | COC(=O)O[CH][SiH3] + [H] | 93.6 |
| 4-methylphenyl | Cc1ccc(COC(=O)OC[SiH3])cc1 | Cc1ccc(COC(=O)O[CH][SiH3])cc1 + [H] | 93.5 |
| 2-hydroxyethyl | O=C(OC[SiH3])OCCCO | O=C(O[CH][SiH3])OCCCO + [H] | 93.7 |